Computed reaction energies (gas phase, 298.15 K, machine-learned potential, ±0.03 eV)

| reaction | heat of reaction (eV) |
| --- | --- |
| NNC1CCCCS1 + ClCl → NNC1SCCCC1Cl + Cl | -1.343 |
| NNC1CCCCS1 + OO → NNC1CCCCS1=O + O | -2.234 |
| NNC1CCCCS1 + ClCl → NNC1CCCC(Cl)S1 + Cl | -1.358 |